Electron affinities of radicals, calculated (isolated molecules, 298.15 K, machine-learned potential, ±0.6 kcal/mol):

| radical | anion | electron affinity (kcal/mol) |
| --- | --- | --- |
| C=CN([O])C1CCCN(C(F)(F)F)C1C(CO)[N+](=O)[O-] | C=CN([O-])C1CCCN(C(F)(F)F)C1C(CO)[N+](=O)[O-] | 40.1 |
| C=CN(O)C1CCCN(C(F)(F)F)C1C(C[O])[N+](=O)[O-] | C=CN(O)C1CCCN(C(F)(F)F)C1C(C[O-])[N+](=O)[O-] | 66.2 |
| COC(=O)[CH]CC#N | COC(=O)[CH-]CC#N | 51.0 |
| COC(=O)C[CH]C#N | COC(=O)C[CH-]C#N | 38.9 |
| [C]#Cc1cccc(C(=O)NC[N+](=O)[O-])c1 | [C-]#Cc1cccc(C(=O)NC[N+](=O)[O-])c1 | 83.9 |
| C#Cc1cccc(C(=O)[N]C[N+](=O)[O-])c1 | C#Cc1cccc(C(=O)[N-]C[N+](=O)[O-])c1 | 88.0 |